## Calculated electron affinities of radicals (gas phase, 298.15 K, ±0.5 kcal/mol)

radical: anion | electron affinity (kcal/mol)
[NH]Cc1cccc(CCl)c1: [NH-]Cc1cccc(CCl)c1 | 26.7
[O]Cc1ccc(Br)nn1: [O-]Cc1ccc(Br)nn1 | 61.4
[NH]c1nccc(CCO)n1: [NH-]c1nccc(CCO)n1 | 63.0
Nc1nccc(CC[O])n1: Nc1nccc(CC[O-])n1 | 51.8